**Electron affinities of radicals, computed (gas phase, 298.15 K, ±0.02 eV)**

{"radical": "CN(C)N1CC[C](S(C)(=O)=O)C1", "anion": "CN(C)N1CC[C-](S(C)(=O)=O)C1", "electron_affinity_ev": 1.879}
{"radical": "[NH]c1cscc1C=O", "anion": "[NH-]c1cscc1C=O", "electron_affinity_ev": 1.890}
{"radical": "CSCOC(=O)[CH]F", "anion": "CSCOC(=O)[CH-]F", "electron_affinity_ev": 1.973}
{"radical": "CN(C)CC#CCC[O]", "anion": "CN(C)CC#CCC[O-]", "electron_affinity_ev": 2.110}
{"radical": "[O]c1cocc1Br", "anion": "[O-]c1cocc1Br", "electron_affinity_ev": 2.184}
{"radical": "[CH2]S(=O)(=O)C1CCN(N(C)C)C1", "anion": "[CH2-]S(=O)(=O)C1CCN(N(C)C)C1", "electron_affinity_ev": 2.349}
{"radical": "O=C(O)c1cccc([N]CF)c1", "anion": "O=C(O)c1cccc([N-]CF)c1", "electron_affinity_ev": 2.400}
{"radical": "CSc1cccnc1[O]", "anion": "CSc1cccnc1[O-]", "electron_affinity_ev": 2.764}
{"radical": "[O]C(=O)c1cccc(NCF)c1", "anion": "O=C([O-])c1cccc(NCF)c1", "electron_affinity_ev": 3.659}